**Geometry (computed, isolated molecules, Å, at the energy minimum)**

49
C21H26OS
C -2.2427 0.7449 -1.8801
C -0.3764 0.4223 -3.9376
H 0.8145 -2.7291 1.0524
H 0.7986 1.9037 -0.9311
H -2.8949 0.8915 1.1061
C -0.8276 -0.4887 -0.2437
C -0.8837 -2.0108 3.1324
C 1.8845 2.0138 0.9076
C 2.0571 -0.8694 -3.4401
H 1.3819 -1.1169 -1.4374
H 0.6158 -0.4340 4.6976
H -0.7291 2.4246 1.6602
C 0.5806 0.2624 -4.9705
C 1.2625 -2.4801 2.0092
C 0.6818 2.3582 0.0538
S 1.9873 0.2389 1.1840
H -1.4179 -2.3693 2.2558
H 1.2760 -3.3801 2.6261
H 3.0006 -1.3630 -3.2546
H 2.4968 -0.4835 -5.5227
C -2.1795 0.2917 1.6694
H -1.5129 -1.3137 3.6840
H 1.3993 -2.0136 4.6060
C -0.7868 0.3943 1.0124
C -1.0575 0.1029 -1.6074
C 1.7719 -0.3688 -4.7291
C 1.1499 -0.7355 -2.4206
C -2.5272 1.2274 -3.1749
H 0.6336 3.4403 -0.0926
C -0.6160 1.9019 0.7039
H -2.9840 0.8641 -1.1017
H 2.1667 -0.6082 3.8594
H 1.8428 2.5254 1.8721
H 2.8175 2.2907 0.4182
H -2.1395 0.6987 2.6805
C -0.0919 -0.0853 -2.6415
C -1.6101 1.0751 -4.1796
H 0.3022 0.7300 2.7779
O -0.7471 -1.6947 -0.1407
C 0.3633 -0.0275 1.9871
H -3.4723 1.7157 -3.3654
H 0.3512 0.6513 -5.9540
H 2.2989 -2.1830 1.8523
C 0.4648 -1.4003 2.7519
H -1.8161 1.4471 -5.1747
H -2.5483 -0.7260 1.7156
H -0.6955 -2.8666 3.7827
C 1.2098 -1.0899 4.0581
H -1.4526 2.2211 0.0832
SMILES: CC(C)(C)[C@H]1SCCC[C@@]1(C)C(=O)c1cccc2ccccc12